**Reaction enthalpies from bond strengths (computed, gas phase, 298.15 K, bond dissociation enthalpies in kcal/mol, machine-learned potential, ±0.6 kcal/mol)**

CC(S)Oc1ccnn1CCO + chloromethane (CCl) → methane (C) + CC(S)Oc1ccnn1C(Cl)CO
Broken: H-C in CC(S)Oc1ccnn1CCO 94.4, C-Cl in chloromethane (CCl) 83.6
Formed: H-C in methane (C) 104.7, C-Cl in CC(S)Oc1ccnn1C(Cl)CO 78.3
ΔH = 178.0 - 183.0 = -5.0 kcal/mol